Vibrations (calculated, isolated molecules, harmonic)

NC/C=C(\O)CCCO, C6H13NO2:

Frequencies (harmonic, cm-1): 46, 87, 111, 162, 180, 223, 277, 314, 370, 384, 465, 525, 539, 605, 704, 761, 791, 845, 858, 874, 932, 940, 986, 1032, 1042, 1091, 1105, 1121, 1174, 1200, 1208, 1213, 1302, 1329, 1357, 1384, 1390, 1417, 1422, 1433, 1476, 1483, 1496, 1514, 1518, 1648, 1732, 3018, 3027, 3032, 3050, 3054, 3081, 3096, 3108, 3200, 3379, 3502, 3592, 3793
Zero-point energy: 122.9 kcal/mol
Entropy at 298.15 K (vibrations below 60 cm^-1 counted as 60): 409.5 J/(mol K)
Rotational constants (GHz): 3.160, 0.868, 0.763

NC/C=C(\O)CCCl, C5H10ClNO:

Frequencies (harmonic, cm-1): 59, 73, 84, 146, 229, 259, 284, 345, 384, 464, 626, 686, 753, 781, 799, 850, 874, 926, 961, 1022, 1040, 1067, 1110, 1166, 1175, 1203, 1273, 1306, 1330, 1368, 1387, 1422, 1477, 1484, 1501, 1516, 1649, 1731, 3019, 3052, 3059, 3097, 3120, 3168, 3203, 3423, 3502, 3592
Zero-point energy: 95.8 kcal/mol
Entropy at 298.15 K (vibrations below 60 cm^-1 counted as 60): 401.1 J/(mol K)
Rotational constants (GHz): 5.243, 0.603, 0.580

NC/C=C(/O)CCl, C4H8ClNO:

Frequencies (harmonic, cm-1): 69, 85, 151, 214, 237, 281, 402, 418, 439, 538, 596, 758, 820, 844, 874, 930, 978, 1044, 1111, 1173, 1195, 1253, 1276, 1287, 1324, 1404, 1432, 1478, 1536, 1650, 1743, 3018, 3051, 3107, 3188, 3196, 3489, 3578, 3778
Zero-point energy: 77.1 kcal/mol
Entropy at 298.15 K (vibrations below 60 cm^-1 counted as 60): 377.0 J/(mol K)
Rotational constants (GHz): 3.513, 1.209, 0.992

NC/C=C(/O)Cc1ccccc1, C10H13NO:

Frequencies (harmonic, cm-1): 18, 52, 84, 100, 153, 208, 259, 282, 348, 410, 417, 436, 463, 488, 495, 547, 628, 653, 712, 751, 821, 827, 838, 861, 900, 908, 928, 960, 990, 1006, 1019, 1050, 1078, 1090, 1097, 1145, 1173, 1188, 1201, 1225, 1228, 1290, 1325, 1334, 1363, 1369, 1395, 1439, 1483, 1488, 1505, 1533, 1632, 1652, 1665, 1725, 3058, 3067, 3099, 3123, 3128, 3167, 3180, 3189, 3197, 3207, 3484, 3569, 3818
Zero-point energy: 133.7 kcal/mol
Entropy at 298.15 K (vibrations below 60 cm^-1 counted as 60): 444.4 J/(mol K)
Rotational constants (GHz): 1.350, 0.690, 0.523

NC/C=C(/O)Cc1cccs1, C8H11NOS:

Frequencies (harmonic, cm-1): 18, 40, 75, 99, 153, 211, 251, 276, 337, 397, 428, 464, 489, 506, 542, 572, 642, 704, 739, 763, 808, 832, 852, 869, 898, 904, 917, 950, 1057, 1082, 1091, 1094, 1123, 1176, 1202, 1231, 1277, 1308, 1326, 1368, 1394, 1396, 1441, 1477, 1480, 1504, 1580, 1665, 1731, 3055, 3069, 3099, 3119, 3134, 3212, 3226, 3257, 3486, 3572, 3825
Zero-point energy: 112.6 kcal/mol
Entropy at 298.15 K (vibrations below 60 cm^-1 counted as 60): 442.4 J/(mol K)
Rotational constants (GHz): 1.398, 0.714, 0.528

NCC/C(O)=C\B(O)O, C4H10BNO3:

Frequencies (harmonic, cm-1): 78, 127, 143, 174, 182, 234, 330, 338, 377, 443, 480, 496, 558, 578, 652, 671, 776, 849, 862, 879, 900, 965, 975, 1042, 1057, 1109, 1156, 1180, 1197, 1213, 1264, 1337, 1364, 1384, 1419, 1422, 1456, 1493, 1517, 1651, 1694, 3030, 3068, 3099, 3113, 3132, 3479, 3501, 3588, 3817, 3857
Zero-point energy: 99.6 kcal/mol
Entropy at 298.15 K (vibrations below 60 cm^-1 counted as 60): 398.6 J/(mol K)
Rotational constants (GHz): 2.142, 1.194, 0.854